Computed proton affinities (isolated molecules, 298.15 K, machine-learned potential, ±2 kJ/mol):

C=CC(SC=CC#N)C(C)(C)C:

| ion formed | atom | proton affinity (kJ/mol) |
| --- | --- | --- |
| C=CC(SC=CC#[NH+])C(C)(C)C | N | 852 |
| C=CC([SH+]C=CC#N)C(C)(C)C | S | 813 |

C=CC(SC=CC(=O)O)c1ccc(OC)cc1:

| ion formed | atom | proton affinity (kJ/mol) |
| --- | --- | --- |
| C=CC(SC=CC(O)=[OH+])c1ccc(OC)cc1 | O | 883 |
| C=CC([SH+]C=CC(=O)O)c1ccc(OC)cc1 | S | 861 |
| C=CC(SC=CC(=O)O)c1ccc([OH+]C)cc1 | O | 791 |